**Conformers, calculated (isolated molecules, atoms numbered as in the SMILES, hydrogens last, ±0.004 eV)**

CS(=O)(=O)[C@]1(NC(=O)N[C@H]2CCCCSCC2)C[C@@H]2CCCC[C@H]21:

conformer: shape | energy above the lowest (eV)
1: C1-S2-C5-N6 49°; S2-C5-N6-C7 81°; C5-N6-C7-O8 162°; N6-C7-N9-C10 -166°; C7-N9-C10-C11 151°; C18 on C19 equatorial; C5 on C24 equatorial; hydrogen bond N9-H···O4 1.93 Å | 0.000
2: C1-S2-C5-N6 175°; S2-C5-N6-C7 -92°; C5-N6-C7-O8 -158°; N6-C7-N9-C10 173°; C7-N9-C10-C11 158°; C18 on C19 equatorial; C5 on C24 equatorial; hydrogen bond N9-H···O4 2.00 Å | 0.103
3: C1-S2-C5-N6 -90°; S2-C5-N6-C7 66°; C5-N6-C7-O8 13°; N6-C7-N9-C10 -170°; C7-N9-C10-C11 75° | 0.278
4: C1-S2-C5-N6 73°; S2-C5-N6-C7 -79°; C5-N6-C7-O8 -15°; N6-C7-N9-C10 -21°; C7-N9-C10-C11 162° | 0.311
5: C1-S2-C5-N6 -54°; S2-C5-N6-C7 -97°; C5-N6-C7-O8 -139°; N6-C7-N9-C10 -178°; C7-N9-C10-C11 -42°; C18 on C19 equatorial; C5 on C24 equatorial; hydrogen bond N9-H···O3 1.91 Å | 0.318

CS(=O)(=O)[C@]1(NC(=O)N[C@H]2CCCCSCC2)C[C@@H]2CCCC[C@@H]21:

1: C1-S2-C5-N6 -84°; S2-C5-N6-C7 77°; C5-N6-C7-O8 11°; N6-C7-N9-C10 -172°; C7-N9-C10-C11 77° | 0.000
2: C1-S2-C5-N6 -71°; S2-C5-N6-C7 87°; C5-N6-C7-O8 11°; N6-C7-N9-C10 -169°; C7-N9-C10-C11 70° | 0.005
3: C1-S2-C5-N6 63°; S2-C5-N6-C7 -177°; C5-N6-C7-O8 13°; N6-C7-N9-C10 -170°; C7-N9-C10-C11 77° | 0.102
4: C1-S2-C5-N6 -66°; S2-C5-N6-C7 -173°; C5-N6-C7-O8 -11°; N6-C7-N9-C10 11°; C7-N9-C10-C11 150°; hydrogen bond N6-H···O3 2.19 Å | 0.124
5: C1-S2-C5-N6 -68°; S2-C5-N6-C7 81°; C5-N6-C7-O8 10°; N6-C7-N9-C10 -169°; C7-N9-C10-C11 82° | 0.209

CS(=O)(=O)[C@]1(NC(=O)N[C@@H]2CCCCSCC2)C[C@H]2CCCC[C@@H]21:

1: C1-S2-C5-N6 -53°; S2-C5-N6-C7 -98°; C5-N6-C7-O8 -145°; N6-C7-N9-C10 174°; C7-N9-C10-C11 -77°; C18 on C19 equatorial; C5 on C24 equatorial; hydrogen bond N9-H···O4 1.93 Å | 0.000
2: C1-S2-C5-N6 -65°; S2-C5-N6-C7 90°; C5-N6-C7-O8 9°; N6-C7-N9-C10 -170°; C7-N9-C10-C11 -161°; C18 on C19 equatorial; C5 on C24 equatorial | 0.016
3: C1-S2-C5-N6 69°; S2-C5-N6-C7 -176°; C5-N6-C7-O8 13°; N6-C7-N9-C10 -16°; C7-N9-C10-C11 -69°; C18 on C19 equatorial; C5 on C24 equatorial; hydrogen bond N6-H···O4 2.18 Å | 0.133
4: C1-S2-C5-N6 64°; S2-C5-N6-C7 -88°; C5-N6-C7-O8 -10°; N6-C7-N9-C10 17°; C7-N9-C10-C11 -169°; C18 on C19 equatorial; C5 on C24 equatorial | 0.169
5: C1-S2-C5-N6 -68°; S2-C5-N6-C7 -176°; C5-N6-C7-O8 -17°; N6-C7-N9-C10 167°; C7-N9-C10-C11 -79°; C18 on C19 equatorial; C5 on C24 equatorial; hydrogen bond N6-H···O3 2.18 Å | 0.174

CC/C=C/C(=O)OCC#N:

1: C1-C2-C3-C4 -1°; C3-C4-C5-O6 0°; C4-C5-O7-C8 -180°; C5-O7-C8-C9 -180° | 0.000
2: C1-C2-C3-C4 -2°; C3-C4-C5-O6 -1°; C4-C5-O7-C8 179°; C5-O7-C8-C9 -80° | 0.002
3: C1-C2-C3-C4 -119°; C3-C4-C5-O6 0°; C4-C5-O7-C8 -180°; C5-O7-C8-C9 -180° | 0.008
4: C1-C2-C3-C4 121°; C3-C4-C5-O6 1°; C4-C5-O7-C8 -179°; C5-O7-C8-C9 80° | 0.009
5: C1-C2-C3-C4 -118°; C3-C4-C5-O6 1°; C4-C5-O7-C8 -179°; C5-O7-C8-C9 81° | 0.011

19
CC/C=C/C(=O)OCC#N conformer 1, 0.000 eV
C 2.573 -1.221 1.323
C 1.335 -2.097 1.251
C 0.145 -1.468 0.605
C 0.088 -0.225 0.120
C -1.158 0.263 -0.492
O -2.192 -0.341 -0.621
O -1.008 1.543 -0.921
C -2.185 2.073 -1.522
C -1.882 3.443 -1.936
N -1.675 4.528 -2.272
H 3.391 -1.756 1.800
H 2.903 -0.924 0.327
H 2.384 -0.316 1.899
H 1.040 -2.418 2.254
H 1.559 -3.021 0.711
H -0.751 -2.074 0.522
H 0.920 0.461 0.151
H -3.010 2.072 -0.813
H -2.476 1.478 -2.385

19
CC/C=C/C(=O)OCC#N conformer 2, 0.002 eV
C -3.032 -0.002 0.852
C -2.273 -1.311 0.713
C -0.861 -1.181 0.244
C -0.249 -0.039 -0.079
C 1.152 -0.063 -0.527
O 1.863 -1.027 -0.638
O 1.578 1.198 -0.823
C 2.932 1.273 -1.245
C 3.852 1.232 -0.101
N 4.582 1.231 0.794
H -2.544 0.660 1.567
H -4.046 -0.184 1.201
H -3.094 0.521 -0.102
H -2.260 -1.842 1.668
H -2.794 -1.978 0.021
H -0.282 -2.094 0.160
H -0.733 0.925 -0.028
H 3.036 2.226 -1.753
H 3.171 0.456 -1.922

19
CC/C=C/C(=O)OCC#N conformer 3, 0.008 eV
C 3.425 -0.935 -0.019
C 2.095 -1.566 0.389
C 0.945 -0.905 -0.292
C -0.053 -0.279 0.336
C -1.130 0.360 -0.438
O -1.244 0.390 -1.637
O -2.031 0.945 0.393
C -3.102 1.578 -0.300
C -3.989 2.161 0.707
N -4.709 2.633 1.476
H 4.258 -1.445 0.462
H 3.568 -0.996 -1.097
H 3.457 0.115 0.265
H 1.964 -1.514 1.470
H 2.102 -2.623 0.114
H 0.930 -0.917 -1.377
H -0.112 -0.214 1.413
H -2.725 2.357 -0.961
H -3.648 0.855 -0.904

19
CC/C=C/C(=O)OCC#N conformer 4, 0.009 eV
C 0.167 3.411 0.506
C -0.634 2.269 1.132
C -0.661 1.071 0.245
C -0.205 -0.137 0.584
C -0.258 -1.245 -0.383
O -0.673 -1.205 -1.510
O 0.241 -2.385 0.174
C 0.252 -3.505 -0.701
C 1.398 -3.454 -1.618
N 2.313 -3.438 -2.324
H 0.147 4.291 1.145
H 1.205 3.118 0.359
H -0.245 3.686 -0.464
H -1.660 2.603 1.301
H -0.217 2.001 2.103
H -1.063 1.195 -0.756
H 0.218 -0.346 1.556
H -0.666 -3.549 -1.282
H 0.340 -4.381 -0.067

CC/C=C\C(=O)OCC#N:

1: C1-C2-C3-C4 -96°; C3-C4-C5-O6 11°; C4-C5-O7-C8 -180°; C5-O7-C8-C9 -78° | 0.000
2: C1-C2-C3-C4 -95°; C3-C4-C5-O6 7°; C4-C5-O7-C8 -179°; C5-O7-C8-C9 78° | 0.000
3: C1-C2-C3-C4 -113°; C3-C4-C5-O6 8°; C4-C5-O7-C8 179°; C5-O7-C8-C9 -78° | 0.004
4: C1-C2-C3-C4 -100°; C3-C4-C5-O6 10°; C4-C5-O7-C8 -180°; C5-O7-C8-C9 -180° | 0.005

19
CC/C=C\C(=O)OCC#N conformer 1, 0.000 eV
C 2.230 0.734 -1.758
C 1.531 -0.582 -1.414
C 0.075 -0.517 -1.750
C -0.945 -0.224 -0.933
C -0.789 0.092 0.494
O 0.229 0.315 1.098
O -2.012 0.125 1.099
C -1.966 0.427 2.487
C -1.559 -0.740 3.280
N -1.268 -1.658 3.919
H 2.092 0.992 -2.808
H 3.298 0.659 -1.566
H 1.828 1.543 -1.151
H 1.979 -1.391 -1.992
H 1.668 -0.799 -0.359
H -0.182 -0.711 -2.787
H -1.959 -0.220 -1.304
H -1.275 1.244 2.681
H -2.976 0.712 2.763

19
CC/C=C\C(=O)OCC#N conformer 2, 0.000 eV
C -0.210 -1.767 -2.202
C -1.314 -0.917 -1.569
C -0.923 0.525 -1.548
C -0.348 1.207 -0.549
C 0.001 0.625 0.755
O -0.052 -0.530 1.093
O 0.431 1.607 1.599
C 0.824 1.140 2.882
C 2.156 0.522 2.846
N 3.214 0.060 2.834
H -0.521 -2.808 -2.268
H 0.695 -1.717 -1.600
H 0.028 -1.420 -3.208
H -2.229 -1.017 -2.154
H -1.510 -1.274 -0.562
H -1.099 1.078 -2.465
H -0.105 2.253 -0.671
H 0.109 0.417 3.266
H 0.854 2.016 3.522

19
CC/C=C\C(=O)OCC#N conformer 3, 0.004 eV
C -2.430 0.600 1.920
C -1.993 0.562 0.454
C -1.517 -0.803 0.082
C -0.282 -1.198 -0.254
C 0.890 -0.313 -0.333
O 0.988 0.838 0.008
O 1.943 -0.999 -0.868
C 3.129 -0.229 -1.007
C 3.063 0.653 -2.180
N 3.033 1.328 -3.117
H -3.195 -0.149 2.123
H -2.838 1.577 2.171
H -1.583 0.405 2.576
H -2.852 0.800 -0.178
H -1.222 1.303 0.271
H -2.277 -1.579 0.100
H -0.095 -2.231 -0.508
H 3.304 0.375 -0.120
H 3.935 -0.943 -1.142

19
CC/C=C\C(=O)OCC#N conformer 4, 0.005 eV
C -1.351 1.217 2.481
C -1.014 -0.215 2.058
C 0.442 -0.343 1.744
C 1.032 -0.338 0.542
C 0.312 -0.209 -0.734
O -0.846 0.079 -0.911
O 1.158 -0.454 -1.770
C 0.531 -0.339 -3.043
C 1.544 -0.634 -4.057
N 2.318 -0.863 -4.883
H -0.742 1.533 3.327
H -2.398 1.292 2.770
H -1.173 1.904 1.656
H -1.247 -0.897 2.876
H -1.616 -0.491 1.199
H 1.103 -0.426 2.601
H 2.104 -0.443 0.460
H -0.296 -1.040 -3.128
H 0.141 0.667 -3.189

OB(O)O/N=C/c1ccnnc1:

1: H13-O1-B2-O3 180°; O1-B2-O3-H14 0°; O1-B2-O4-N5 0°; B2-O4-N5-C6 -179°; N5-C6-C7-C8 -178° | 0.000
2: H13-O1-B2-O3 0°; O1-B2-O3-H14 180°; O1-B2-O4-N5 -1°; B2-O4-N5-C6 179°; N5-C6-C7-C8 0° | 0.096
3: H13-O1-B2-O3 0°; O1-B2-O3-H14 -180°; O1-B2-O4-N5 0°; B2-O4-N5-C6 -179°; N5-C6-C7-C8 -179° | 0.116
4: H13-O1-B2-O3 1°; O1-B2-O3-H14 0°; O1-B2-O4-N5 0°; B2-O4-N5-C6 179°; N5-C6-C7-C8 0° | 0.254

18
OB(O)O/N=C/c1ccnnc1 conformer 1, 0.000 eV
O -0.342 2.315 -2.814
B -1.535 1.759 -2.498
O -2.674 2.046 -3.171
O -1.701 0.843 -1.461
N -0.511 0.576 -0.793
C -0.700 -0.287 0.130
C 0.408 -0.725 0.976
C 0.214 -1.686 1.946
C 1.317 -2.056 2.713
N 2.530 -1.537 2.561
N 2.724 -0.601 1.625
C 1.709 -0.211 0.866
H 0.346 1.991 -2.226
H -2.520 2.674 -3.878
H -1.689 -0.704 0.294
H -0.753 -2.142 2.108
H 1.234 -2.805 3.487
H 1.943 0.549 0.135

18
OB(O)O/N=C/c1ccnnc1 conformer 2, 0.096 eV
O -2.803 1.507 1.516
B -1.721 2.308 1.633
O -1.798 3.513 2.261
O -0.484 1.948 1.120
N -0.454 0.700 0.495
C 0.713 0.468 0.033
C 0.968 -0.791 -0.666
C 0.009 -1.772 -0.855
C 0.405 -2.912 -1.541
N 1.635 -3.110 -2.020
N 2.558 -2.169 -1.841
C 2.235 -1.055 -1.190
H -3.573 1.906 1.923
H -0.961 3.977 2.277
H 1.517 1.190 0.148
H -0.998 -1.651 -0.484
H -0.288 -3.721 -1.725
H 3.039 -0.338 -1.085

18
OB(O)O/N=C/c1ccnnc1 conformer 3, 0.116 eV
O -1.373 3.206 1.045
B -1.888 2.794 -0.133
O -2.807 3.541 -0.805
O -1.508 1.596 -0.718
N -0.571 0.866 0.014
C -0.267 -0.208 -0.606
C 0.705 -1.128 -0.017
C 1.075 -2.286 -0.669
C 2.013 -3.103 -0.040
N 2.560 -2.829 1.138
N 2.202 -1.708 1.777
C 1.315 -0.893 1.225
H -1.735 4.054 1.308
H -3.089 3.133 -1.624
H -0.716 -0.449 -1.566
H 0.660 -2.555 -1.630
H 2.349 -4.023 -0.497
H 1.074 -0.006 1.795

18
OB(O)O/N=C/c1ccnnc1 conformer 4, 0.254 eV
O 0.366 -2.380 2.436
B 1.302 -2.606 1.476
O 2.237 -3.596 1.466
O 1.378 -1.791 0.363
N 0.435 -0.765 0.334
C 0.595 -0.054 -0.715
C -0.293 1.085 -0.946
C -1.319 1.449 -0.091
C -2.070 2.560 -0.448
N -1.862 3.283 -1.551
N -0.879 2.935 -2.377
C -0.126 1.878 -2.084
H 0.398 -2.991 3.170
H 2.215 -4.182 2.221
H 1.378 -0.279 -1.433
H -1.521 0.890 0.811
H -2.886 2.905 0.171
H 0.652 1.659 -2.803